Calculated forces (±0.009 eV/Å), one bond to hydrogen stretched or pressed. Atoms in the order of the SMILES, hydrogens last

molecule                  bond    relaxed length (Å)  length (Å)  force on H, away from its neighbour (eV/Å)  energy above the relaxed shape (eV)
CC/C=C\C=N\CF             C2–H12  1.093               1.421       -4.291                                      0.962
CN(/C=C/C1CC1)COc1ccccc1  C4–H20  1.083               1.191       -2.752                                      0.165